Distorted molecules: computed positions (Å) and forces (kcal/mol/Å, ±0.2); atoms in the order of the SMILES, hydrogens last

## CC[C@@H]1C(=O)NC(=O)[C@@H]1c1ccc(OC)cc1

Energy above the relaxed shape: 252.0 kcal/mol

32
positions, forces
C -1.877 0.814 2.265 192.5 226.9 -83.9
C -0.782 -0.076 2.477 -143.2 -157.8 87.4
C -1.088 -1.494 1.741 -27.1 72.9 17.4
C -0.235 -2.578 2.068 138.9 -132.3 92.6
O 0.375 -2.964 3.169 -74.7 56.0 -101.7
N -0.001 -3.400 0.908 -7.9 29.2 6.8
C -0.579 -2.821 -0.209 -34.0 -110.3 -107.8
O -0.687 -3.571 -1.347 12.1 111.3 131.8
C -1.125 -1.344 0.242 -6.3 -94.5 1.9
C -0.099 -0.500 -0.266 -51.1 127.8 -156.6
C 1.220 -0.306 -0.243 9.4 -174.9 188.1
C 1.993 0.542 -0.867 193.8 -181.4 190.2
C 1.522 1.461 -1.488 -148.6 116.2 -157.3
O 2.312 2.195 -2.058 146.1 188.6 -142.6
C 1.833 3.142 -3.143 120.8 146.0 187.1
C 0.290 1.413 -2.007 -147.0 -61.9 35.7
C -0.531 0.374 -1.378 -15.6 49.8 -6.3
H -1.945 1.356 1.213 3.2 -34.5 44.7
H -1.688 1.877 3.029 -5.5 -64.8 -49.6
H -2.685 0.592 2.575 -244.9 -80.7 82.6
H -0.808 -0.368 3.565 24.9 13.3 -24.4
H -0.030 0.274 2.048 165.1 62.8 -59.0
H -2.078 -1.838 1.993 -12.6 0.5 14.5
H 0.559 -4.301 0.893 -26.5 41.0 2.6
H -2.192 -1.153 -0.073 36.8 -0.5 -6.6
H 1.604 -1.089 0.723 5.4 51.4 -67.0
H 3.067 0.482 -0.541 -25.1 9.0 -20.5
H 1.476 2.885 -4.007 -37.0 -58.5 -108.1
H 2.816 4.072 -3.237 -56.2 -81.5 -4.6
H 1.188 3.913 -2.636 -3.0 -28.8 -11.5
H -0.164 2.145 -2.728 13.8 -27.1 22.8
H -1.587 0.462 -1.652 3.7 -13.5 1.2

Bond to hydrogen, length, relaxed length, force on H away from its neighbour:
C1–H18 1.185 1.089 -55.6
C1–H19 1.323 1.088 -81.5
C1–H20 0.893 1.092 270.2
C2–H21 1.127 1.090 -27.6
C2–H22 0.934 1.090 183.6
C3–H23 1.078 1.095 14.8
N6–H24 1.061 1.009 -48.8
C9–H25 1.129 1.088 -33.0
C11–H26 1.301 1.083 -79.1
C12–H27 1.124 1.081 -30.4
C15–H28 0.970 1.091 125.5
C15–H29 1.356 1.085 -96.3
C15–H30 1.126 1.092 -23.2
C16–H31 1.123 1.079 -37.9
C17–H32 1.095 1.082 -5.0

## COc1ccc([C@@H]2N[C@H]2c2cccs2)cc1

Energy above the relaxed shape: 15.4 kcal/mol

29
positions, forces
C -2.875 -3.387 -3.190 -64.4 43.9 -36.9
O -3.341 -2.327 -2.288 35.4 -27.9 -25.9
C -2.313 -1.528 -1.851 -62.5 25.0 33.1
C -2.762 -0.498 -0.983 21.2 -8.1 -9.2
C -1.812 0.361 -0.423 -71.2 -8.0 5.2
C -0.495 0.240 -0.714 20.3 -25.0 -15.6
C 0.431 1.132 -0.070 49.3 48.7 23.0
N 1.859 1.082 -0.540 3.6 28.5 10.9
C 1.563 0.658 0.830 -18.3 -19.4 0.9
C 1.976 1.409 2.040 10.7 -5.4 -14.3
C 2.607 0.881 3.147 -25.4 44.6 -12.6
C 2.895 1.913 4.083 33.8 -43.3 37.2
C 2.618 3.132 3.658 -8.9 79.2 -2.1
S 1.885 3.148 2.126 -5.7 -16.4 -10.8
C -0.080 -0.802 -1.565 8.0 37.7 23.4
C -0.984 -1.658 -2.119 3.8 -12.8 -11.5
H -3.810 -3.922 -3.482 18.2 9.6 6.0
H -2.448 -2.931 -4.129 -4.9 -11.2 24.1
H -2.231 -4.062 -2.735 30.1 -21.9 21.4
H -3.818 -0.387 -0.746 5.9 -4.0 -3.4
H -2.248 1.073 0.277 15.1 4.7 -3.1
H 0.073 2.168 0.211 4.5 -31.1 -9.4
H 2.286 2.033 -0.478 -12.5 -21.1 -5.3
H 1.626 -0.438 0.949 0.1 14.4 0.6
H 2.764 -0.143 3.288 6.1 -28.8 4.1
H 3.402 1.762 5.039 -6.4 -3.3 -8.0
H 2.780 4.132 4.126 -2.1 -29.4 -5.1
H 0.965 -0.871 -1.774 9.6 -3.3 -4.1
H -0.634 -2.413 -2.767 6.8 -16.2 -12.6

Bond to hydrogen, length, relaxed length, force on H away from its neighbour:
C1–H17 1.116 1.085 -21.4
C1–H18 1.128 1.091 -26.4
C1–H19 1.038 1.092 42.3
C4–H20 1.088 1.079 -6.9
C5–H21 1.090 1.083 -5.0
C7–H22 1.132 1.084 -32.2
N8–H23 1.044 1.015 -24.6
C9–H24 1.104 1.083 -14.2
C11–H25 1.046 1.079 29.7
C12–H26 1.093 1.079 -9.5
C13–H27 1.116 1.077 -28.8
C15–H28 1.068 1.082 10.4
C16–H29 1.055 1.079 21.6

## NC(=O)[C@@H]1CC[C@@H](c2ccc(N)cc2)C1

Energy above the relaxed shape: 52.5 kcal/mol

31
positions, forces
N -4.220 -1.879 1.126 -69.0 -58.0 -16.8
C -3.404 -0.805 1.109 43.6 -58.5 31.6
O -3.810 0.276 0.893 -26.2 77.3 -19.3
C -1.943 -1.112 1.457 -11.8 -4.4 3.8
C -1.339 -0.144 2.509 -70.3 81.8 -103.5
C -0.106 0.352 1.824 52.0 -19.6 40.0
C -0.360 0.344 0.379 1.6 62.1 -54.1
C 0.841 0.536 -0.596 -92.2 -16.1 86.1
C 1.823 -0.344 -0.464 135.8 11.1 -109.8
C 2.976 -0.193 -1.363 -52.6 45.7 10.2
C 3.040 0.989 -2.270 53.1 -149.6 80.8
N 4.166 1.018 -3.047 21.0 83.4 -58.6
C 1.972 1.757 -2.233 -12.7 100.1 -79.0
C 0.875 1.557 -1.447 -10.8 51.8 -14.0
C -1.103 -0.897 0.176 -36.6 -40.6 -15.2
H -5.246 -1.701 0.822 62.3 -11.1 17.7
H -3.929 -2.897 1.226 -8.6 55.4 -5.0
H -1.948 -2.128 1.836 9.8 -7.3 -3.1
H -2.076 0.755 2.513 23.1 -30.5 4.4
H -1.310 -0.484 3.446 14.1 -35.4 80.9
H 0.303 1.278 2.159 -1.1 19.7 9.9
H 0.684 -0.371 2.069 4.7 -2.0 -6.1
H -1.008 1.204 0.145 -3.5 -4.7 5.3
H 1.883 -1.156 0.132 -8.6 -52.9 48.3
H 3.783 -0.899 -1.371 6.0 -5.9 2.8
H 5.031 0.587 -2.783 -7.1 -9.1 15.3
H 4.414 1.983 -3.437 -16.3 -45.3 15.8
H 2.040 2.612 -2.991 -13.9 -19.0 29.3
H 0.130 2.345 -1.398 -4.1 -7.6 -5.2
H -0.387 -1.679 0.029 8.8 -18.6 3.2
H -1.765 -0.948 -0.706 9.1 7.7 4.2

Bond to hydrogen, length, relaxed length, force on H away from its neighbour:
N1–H16 1.085 1.003 -65.7
N1–H17 1.063 1.000 -55.9
C4–H18 1.084 1.091 5.7
C5–H19 1.162 1.089 -38.2
C5–H20 0.997 1.089 88.5
C6–H21 1.066 1.088 19.8
C6–H22 1.099 1.094 3.3
C7–H23 1.102 1.093 -2.7
C9–H24 1.009 1.083 70.6
C10–H25 1.072 1.083 8.4
N12–H26 1.002 1.008 1.8
N12–H27 1.070 1.005 -50.4
C13–H28 1.145 1.083 -34.4
C14–H29 1.086 1.082 -2.9
C15–H30 1.070 1.092 19.0
C15–H31 1.104 1.089 -9.2

## CP(C)[C@@H]1NC(=O)[C@H]1c1ccco1

Energy above the relaxed shape: 7.0 kcal/mol

25
positions, forces
C 0.632 0.004 -2.525 24.3 6.9 -12.6
P -0.578 1.234 -1.929 -5.1 1.0 -5.9
C -2.092 0.542 -2.734 -8.7 0.0 31.9
C -0.795 0.515 -0.258 -27.2 -45.1 16.5
N -1.796 1.153 0.651 18.3 -7.3 -20.9
C -0.874 1.527 1.591 -15.4 16.8 34.9
O -0.961 2.106 2.661 1.9 -15.0 -28.9
C 0.254 0.895 0.803 46.5 16.2 -22.3
C 0.957 -0.224 1.474 -7.5 7.5 16.2
C 0.927 -0.676 2.749 10.6 -17.8 3.9
C 1.848 -1.785 2.844 -4.7 13.5 -34.5
C 2.350 -1.897 1.574 14.5 -16.2 22.0
O 1.829 -0.963 0.763 6.0 4.2 -26.9
H 0.303 -1.020 -2.415 -4.5 -6.6 4.9
H 1.607 0.122 -1.997 -16.0 -1.1 -10.1
H 0.790 0.168 -3.613 0.9 0.4 15.6
H -2.177 -0.539 -2.536 -0.7 8.2 -3.9
H -2.094 0.739 -3.782 2.6 1.6 -17.6
H -2.972 1.062 -2.306 8.5 -7.5 -4.9
H -0.950 -0.635 -0.289 4.8 39.3 -2.9
H -2.783 1.263 0.526 -6.1 5.4 6.3
H 0.992 1.662 0.377 -20.6 -20.7 17.0
H 0.336 -0.316 3.541 -13.3 12.4 14.2
H 2.078 -2.401 3.685 1.1 -1.8 5.0
H 3.117 -2.535 1.138 -10.1 5.6 3.0

Bond to hydrogen, length, relaxed length, force on H away from its neighbour:
C1–H14 1.081 1.092 8.1
C1–H15 1.115 1.090 -18.9
C1–H16 1.112 1.089 -15.1
C3–H17 1.102 1.092 -8.7
C3–H18 1.066 1.090 17.6
C3–H19 1.108 1.091 -12.2
C4–H20 1.161 1.093 -39.5
N5–H21 1.001 1.006 5.8
C8–H22 1.146 1.090 -33.4
C10–H23 1.052 1.076 22.4
C11–H24 1.068 1.074 5.2
C12–H25 1.089 1.074 -11.6